Vibrations, calculated (isolated molecules, harmonic)

C(#C[C@@H]1COCS[C@@H]2CCCC[C@H]12)c1ncc2ncnnc2n1, C16H17N5OS

Harmonic vibrations (cm^-1): 2, 20, 26, 65, 97, 119, 121, 129, 158, 165, 182, 228, 238, 265, 278, 296, 335, 337, 354, 396, 416, 444, 473, 481, 493, 512, 526, 543, 576, 588, 596, 634, 648, 687, 724, 748, 762, 778, 804, 853, 854, 866, 892, 909, 914, 942, 946, 954, 964, 977, 983, 985, 1006, 1037, 1060, 1078, 1094, 1110, 1124, 1135, 1141, 1144, 1176, 1210, 1235, 1247, 1256, 1267, 1278, 1291, 1296, 1310, 1318, 1324, 1341, 1349, 1357, 1358, 1370, 1370, 1377, 1385, 1400, 1403, 1413, 1442, 1487, 1488, 1491, 1497, 1503, 1508, 1516, 1547, 1580, 1634, 2301, 3003, 3019, 3030, 3032, 3040, 3043, 3050, 3056, 3067, 3081, 3084, 3097, 3101, 3111, 3114, 3176, 3216
Zero-point energy: 837 kJ/mol
Entropy at 298.15 K (vibrations below 60 cm^-1 counted as 60): 593.3 J/(mol K)
Rotational constants (GHz): 0.581, 0.094, 0.085

C(#C[C@@H]1COCS[C@H]2CCCC[C@H]12)c1ncc2ncnnc2n1, C16H17N5OS

Harmonic vibrations (cm^-1): 2, 21, 27, 68, 85, 108, 117, 139, 161, 179, 200, 221, 262, 279, 299, 322, 333, 351, 360, 388, 402, 416, 474, 481, 500, 511, 515, 527, 538, 572, 589, 630, 648, 711, 728, 738, 762, 804, 811, 853, 859, 876, 889, 895, 940, 950, 954, 958, 975, 977, 982, 984, 1006, 1040, 1073, 1082, 1088, 1116, 1124, 1135, 1136, 1154, 1159, 1221, 1247, 1253, 1261, 1273, 1281, 1288, 1306, 1316, 1324, 1326, 1343, 1343, 1357, 1366, 1370, 1371, 1377, 1385, 1391, 1403, 1414, 1442, 1468, 1488, 1489, 1491, 1503, 1508, 1516, 1547, 1579, 1634, 2300, 3004, 3006, 3016, 3029, 3030, 3035, 3039, 3046, 3063, 3081, 3083, 3098, 3101, 3122, 3132, 3176, 3217
Zero-point energy: 837 kJ/mol
Entropy at 298.15 K (vibrations below 60 cm^-1 counted as 60): 591.8 J/(mol K)
Rotational constants (GHz): 0.562, 0.094, 0.084

CN(Cc1ccc(C(F)(F)F)cc1)C(=O)CCN, C12H15F3N2O

Harmonic vibrations (cm^-1): 8, 18, 29, 37, 60, 78, 88, 126, 145, 180, 211, 233, 249, 278, 299, 328, 355, 394, 398, 409, 425, 455, 498, 561, 580, 585, 602, 608, 644, 659, 743, 766, 778, 830, 858, 869, 885, 912, 932, 960, 980, 1002, 1022, 1039, 1073, 1090, 1120, 1127, 1136, 1155, 1175, 1186, 1205, 1207, 1229, 1236, 1244, 1311, 1336, 1345, 1356, 1358, 1380, 1389, 1432, 1449, 1455, 1460, 1476, 1494, 1505, 1506, 1542, 1559, 1631, 1652, 1669, 1705, 3020, 3028, 3037, 3048, 3084, 3086, 3097, 3127, 3177, 3179, 3188, 3207, 3214, 3506, 3592
Zero-point energy: 693 kJ/mol
Entropy at 298.15 K (vibrations below 60 cm^-1 counted as 60): 572.5 J/(mol K)
Rotational constants (GHz): 1.065, 0.152, 0.145

CC(=O)C[C@@H]1C(=O)NC(=O)[C@H]1C1CC1, C10H13NO3

Harmonic vibrations (cm^-1): 30, 34, 70, 84, 107, 115, 137, 152, 223, 250, 291, 299, 374, 412, 456, 473, 538, 610, 626, 637, 654, 688, 747, 777, 799, 818, 832, 886, 902, 920, 958, 984, 1004, 1031, 1053, 1073, 1077, 1133, 1143, 1166, 1195, 1200, 1202, 1226, 1246, 1260, 1274, 1334, 1344, 1370, 1380, 1390, 1409, 1436, 1446, 1474, 1476, 1486, 1519, 1772, 1799, 1841, 3036, 3044, 3048, 3064, 3084, 3118, 3142, 3150, 3157, 3166, 3231, 3249, 3625
Zero-point energy: 579 kJ/mol
Entropy at 298.15 K (vibrations below 60 cm^-1 counted as 60): 491.2 J/(mol K)
Rotational constants (GHz): 0.904, 0.586, 0.436

CC[C@@H]1C[C@@H](OC(C)=O)CCC1=O, C10H16O3

Harmonic vibrations (cm^-1): 45, 47, 66, 79, 110, 134, 148, 193, 222, 232, 296, 320, 326, 422, 437, 443, 478, 566, 605, 640, 646, 713, 745, 794, 848, 874, 898, 922, 960, 982, 994, 1037, 1043, 1056, 1072, 1077, 1116, 1144, 1152, 1160, 1184, 1234, 1254, 1282, 1294, 1301, 1344, 1356, 1372, 1382, 1390, 1396, 1412, 1416, 1416, 1480, 1480, 1484, 1488, 1489, 1500, 1506, 1519, 1771, 1798, 3011, 3035, 3037, 3038, 3047, 3053, 3065, 3082, 3096, 3102, 3104, 3110, 3127, 3131, 3139, 3183
Zero-point energy: 658 kJ/mol
Entropy at 298.15 K (vibrations below 60 cm^-1 counted as 60): 488.2 J/(mol K)
Rotational constants (GHz): 1.236, 0.511, 0.431